Calculated geometry (isolated molecules, Å, at the energy minimum)

46
C19H24N2S
H 1.8582 -2.5050 0.3794
C -0.3074 0.4620 -4.3229
H 0.3822 2.3989 3.6342
C -0.5502 -0.9914 1.0212
H -3.1641 -1.1907 1.3977
H -2.0754 0.0422 -3.1574
C 1.4013 -1.7581 -0.2702
H 0.0131 0.0301 3.4314
H -1.5076 0.7727 3.8113
C 0.2483 1.6608 -6.2220
C -0.7598 1.3120 -5.3869
H 0.3743 -2.1867 2.6033
C -0.2006 2.0833 2.7643
H -1.1475 -1.2707 0.1493
C 1.8500 -0.0305 1.4376
H -1.8120 0.7906 1.1385
C 1.9532 1.4974 1.4536
N 1.4776 -2.0010 -1.5190
H -1.7810 1.6377 -5.5116
H 2.4829 1.8068 0.5485
N -0.4361 -0.8865 -2.3443
H 0.6206 0.2013 -0.3200
H 1.6471 -0.4168 2.4347
S 1.7796 0.9838 -5.7711
H -2.3989 -3.0695 2.6691
C -1.8032 -2.1648 2.7747
C 0.8858 -1.1280 -2.4493
C 1.6850 -0.6297 -3.4714
H -1.0468 2.7725 2.6984
C -1.0092 -0.1209 -3.2638
C -0.4983 -2.2223 1.9484
H 0.8677 3.3283 1.4041
H -0.4209 -3.1421 1.3697
C 1.0712 0.1941 -4.4072
H 2.8364 -0.4192 1.1706
H 0.0335 2.0126 0.6301
H 2.7317 -0.8904 -3.5148
C -0.7586 0.6807 3.0206
C -1.4224 0.0159 1.8043
H -3.1945 -0.4723 3.0077
H -1.5775 -2.0522 3.8351
C -2.5461 -0.9235 2.2567
C 0.8104 -0.5651 0.4336
H 2.5817 1.8005 2.2952
C 0.6374 2.2653 1.5045
H 0.1888 2.2879 -7.0960

Structure: C(=N/c1cc2sccc2cn1)/[C@@H]1CCCCC[C@@H]2CCC[C@@H]21

46
C19H24N2S
H -3.8702 -0.8088 2.4287
C 2.7659 0.7379 -2.3189
H 0.6450 -0.6490 -1.6538
C -3.3835 0.1407 2.2387
C -1.4184 1.3151 2.1001
C 3.2547 -1.2846 -0.8436
H 1.2214 1.8032 -3.4369
S -4.5324 3.7689 1.3430
H 2.3629 -3.7748 0.0591
H 2.0720 2.8107 -2.2874
H 3.4192 -3.0615 -2.0377
H 1.5147 -4.2679 -1.3869
H 2.0427 -2.0859 -2.4601
H -1.4847 3.4168 1.6759
C 2.6193 -2.4561 -1.6079
C -3.4455 2.4750 1.7048
C 2.5292 0.0573 -0.9654
H -6.2786 0.6418 1.9310
H -0.7583 -0.2545 0.2613
H -6.8888 3.1102 1.3364
C 0.4429 -2.8637 -0.1913
C -4.1418 1.2730 1.9268
N -2.0595 0.1498 2.3173
H 1.7800 0.6259 1.7554
C 0.5853 -1.7854 0.8933
H 4.2721 -1.1290 -1.2109
H -0.2013 -2.5030 -0.9980
C 0.7128 0.5837 1.5365
H 1.5793 -1.8496 1.3425
C -2.0598 2.5124 1.8079
H 2.6572 -0.0063 -3.1114
C 1.7540 -3.3988 -0.7694
H 3.7730 1.1461 -2.3987
H 0.7179 2.1550 -0.5152
C -5.8996 2.7124 1.4896
C 0.9985 0.0497 -0.8889
H -0.3987 1.5217 -1.7115
C -5.5615 1.4372 1.7977
H -0.1232 -1.9780 1.6998
C 1.6672 1.8121 -2.4437
H -0.0817 -3.7157 0.2443
H 2.9113 0.7272 -0.1869
N -0.0206 1.3341 2.2592
H 3.3624 -1.5624 0.2062
C 0.6302 1.4628 -1.3560
C 0.3171 -0.3457 0.4249

Structure: C(=N/c1cc2sccc2cn1)/[C@@H]1CCCCC[C@H]2CCC[C@@H]21

46
C19H24N2S
C -3.1065 1.1459 -2.0308
H 2.0518 2.6408 -0.9032
H -2.0089 -0.5006 -2.9859
H -3.2295 0.1644 0.7933
C -1.9068 -0.5223 -0.7908
H 0.1113 -0.5262 -0.0285
H 3.5344 -2.0351 -1.1342
H -2.6851 -1.2934 -0.8247
H 0.4112 -0.9622 2.1986
H 0.2245 -2.8929 0.6174
C -0.7557 -2.4380 0.4458
H -3.7635 2.2158 -0.2188
C 3.6360 1.2911 -0.3287
C 0.0556 -1.7421 -1.7473
H -3.1376 1.8998 -2.8161
C 3.2495 -0.9982 -1.0348
H -0.3870 1.2175 0.7999
C -1.9254 0.1946 -2.1503
C 2.4102 1.6178 -0.9155
H 4.4692 3.1718 0.5287
C -0.5781 -1.2330 -0.4837
H -0.5167 -1.3568 3.6209
H -1.3655 -3.1888 -0.0664
C -0.6112 -1.0371 2.5818
H -2.4172 -1.7871 1.6560
N 1.6223 0.7256 -1.5015
H -4.0438 0.5850 -2.0645
H -2.2642 0.2507 3.0126
C 2.0360 -0.5561 -1.5469
C 4.0469 -0.0526 -0.4012
N 1.2149 -1.4885 -2.2099
C -1.2589 0.3451 2.5893
H -0.6967 0.9767 3.2815
C -1.3818 -2.1065 1.7946
H -2.0959 2.4902 -0.7091
H -1.6958 2.1109 1.5147
C 5.6641 1.4020 0.7794
H 6.5203 1.7661 1.3219
H -0.9987 0.7605 -2.2782
C 4.5900 2.1129 0.3599
C -2.3803 0.5683 0.2362
H -1.4270 -3.0289 2.3754
H -0.5356 -2.4593 -2.3186
C -1.3710 1.0973 1.2637
S 5.5798 -0.2795 0.3633
C -2.8836 1.7345 -0.6451

Structure: C(=N/c1cc2sccc2cn1)/[C@@H]1CCCCC[C@H]2CCC[C@H]21

19
C8H7N3S
N -0.6438 -2.0596 1.2325
C 1.7838 1.1634 -0.2260
N 0.4687 3.1431 -0.1164
C 0.1942 -0.9796 1.3460
H 0.1569 -0.3135 2.1884
H -0.9170 -3.6277 -0.1862
C 0.4689 1.8335 -0.3284
S -1.0422 3.7359 -0.3330
C -1.7419 2.2440 -0.7506
H 1.1252 -2.3915 -1.4855
C 0.6676 -2.1037 -0.5556
H 2.6250 1.8386 -0.3522
H -2.7838 2.1427 -1.0053
H -0.9506 0.2294 -0.9275
C -0.3685 -2.7432 0.0818
H -1.3179 -2.3365 1.9193
N 2.0500 -0.0694 -0.0353
C -0.7850 1.2702 -0.7044
C 1.0103 -0.9761 0.2386

Structure: C(=N/c1cc[nH]c1)/c1ccsn1

37
C15H19NO2
H 2.0511 1.7981 1.4849
C -1.2521 3.8636 0.5625
H -2.1930 4.4105 0.5679
H 2.6394 -3.1015 -1.0180
H -0.5043 -5.2080 0.1866
C -1.0632 1.5654 -1.5173
H 0.5254 -5.2714 -1.2376
H -2.3187 -3.8043 -1.5371
C 1.0300 2.1715 1.4256
H 1.1290 -4.0087 1.4560
H 2.2233 -4.9732 0.4683
C -0.3167 -3.3289 -0.8996
C 0.2224 -4.6430 -0.3956
O -1.6071 2.4823 0.6234
C 1.4463 -4.2122 0.4325
C -0.7398 1.5977 -0.0407
C 1.9236 -2.9004 -0.2162
H -0.3538 5.3303 1.8333
H -1.2872 2.5327 -1.9623
H -0.9548 3.9004 2.6594
H 1.1396 -0.2566 -1.1477
C -1.5601 -3.0374 -1.4472
H -0.7242 4.0926 -0.3658
H 1.4696 3.8108 2.7236
H -2.7767 -1.4959 -2.3360
C 0.9902 3.6528 1.7554
O 0.6051 1.9579 0.0777
C -0.4153 4.2417 1.7735
H -0.9304 0.6242 0.4187
N -1.1729 0.5422 -2.2636
C 0.6529 -2.3339 -0.7971
H 2.4084 -2.2285 0.4909
H 0.4059 1.5897 2.1093
C -1.8236 -1.7473 -1.8923
C -0.8605 -0.7434 -1.7618
H 1.5981 4.1682 1.0087
C 0.3943 -1.0378 -1.2225

Structure: C(=N/c1ccc2c(c1)CCC2)/C1OCCCCO1

37
C15H19NO2
N 0.3483 -1.3750 0.6162
H 0.7078 2.3074 2.1487
H -1.6287 -2.0734 -5.2892
C 0.4744 -1.6605 -5.0596
C 1.5084 -2.3447 -2.7520
H -1.0315 0.7079 -4.2263
O 1.2179 0.5602 3.1688
H 0.0902 -1.0779 3.0921
H -2.3609 0.8834 4.4258
H 0.1318 0.6891 0.5480
H -1.3826 3.0301 3.7054
C -0.5274 -0.7957 -1.6042
C 0.1883 -0.2297 1.1391
H 2.0949 -2.7526 -0.7169
H 0.8752 3.6943 4.2732
C 0.6519 2.6253 4.2914
H 1.1798 -0.9321 -5.4695
C 1.4055 -2.2364 -1.3697
H 2.2869 2.2527 2.9399
H -1.1149 -0.6706 -6.2238
H 1.1739 2.2020 5.1520
H -1.3296 -0.2293 -1.1480
H -2.3687 -0.3516 -3.7974
C -0.4333 -0.9309 -2.9823
C -1.2941 0.9824 4.2334
C -1.3104 -0.3353 -4.0538
C 0.5826 -1.6923 -3.5568
H -1.1742 2.7524 5.4275
H 0.6907 -2.6207 -5.5258
C 0.4072 -1.4475 -0.7958
H -0.7557 0.2984 4.8941
H 2.2930 -2.9482 -3.1888
C -0.8508 2.4202 4.4389
C -0.9766 -1.1994 -5.2829
C 0.0910 -0.0880 2.6313
C 1.2381 1.9819 3.0459
O -1.0984 0.6037 2.8710

Structure: C(=N\c1ccc2c(c1)CCC2)/C1OCCCCO1